Computed geometry (gas phase, Å, at the energy minimum)

**O=C(/C=C/F)CC1CC1, C7H9FO**

18
O=C(/C=C/F)CC1CC1
C 0.6411 0.2085 0.0369
C 0.7222 -0.8222 -1.0476
O -1.0499 -1.1223 1.0870
C -0.4151 -0.0877 1.0786
H -0.0135 1.8681 2.0754
C -1.5312 0.7996 3.0465
H 1.5949 0.3094 0.5669
H -2.1669 -0.0688 3.1335
C 1.3015 -0.4340 -2.3775
H -0.8395 0.1571 -2.2744
H 1.8981 -1.1611 -2.9057
H -0.5748 -1.5980 -2.6724
H 0.4337 1.1969 -0.3853
H 0.9150 -1.8290 -0.7071
H 1.6193 0.5909 -2.5030
F -1.7481 1.7186 3.9861
C -0.6116 0.9683 2.1029
C -0.1752 -0.6942 -2.2408

Rotational constants (GHz): 5.691, 0.623, 0.593

**O=C(/C=C\F)CC1CC1, C7H9FO**

18
O=C(/C=C\F)CC1CC1
C -2.5311 -1.6865 -0.7990
C 1.7881 0.7686 1.3048
F -1.4528 -2.2790 -1.3203
H 2.7189 -0.5723 -0.2057
C 0.0361 -0.0313 -0.4159
H 3.3053 1.1481 -0.2796
C 2.5299 0.4649 0.0302
H 0.9442 1.9589 -0.3376
H -3.4251 -2.2745 -0.9416
O -1.5255 1.4256 0.6546
H -3.4426 -0.1392 0.1954
H 1.4804 -0.0674 1.9162
H -0.0162 -0.1515 -1.5019
C 1.1066 0.9401 -0.0183
H 0.2588 -1.0279 -0.0263
C -1.3365 0.3775 0.0699
H 2.0609 1.6556 1.8543
C -2.4994 -0.5099 -0.1792

Rotational constants (GHz): 2.841, 0.957, 0.759

**O=C(/C=C\F)CF, C4H4F2O**

11
O=C(/C=C\F)CF
F -0.9333 0.2308 -2.0563
H -2.3560 -0.2206 -0.7025
H 2.7791 -0.8604 0.5922
C 0.8268 -0.2625 -0.0211
H 1.0802 -0.3833 -1.0618
C -1.5015 0.4442 -0.8152
H -1.8372 1.4779 -0.7563
F 1.6276 -0.4312 2.1737
C -0.5334 0.1835 0.3261
O -0.9381 0.3547 1.4559
C 1.7859 -0.5331 0.8654

Rotational constants (GHz): 5.843, 1.555, 1.238